# Calculated acidities (gas phase, 298.15 K, ±1.9 kJ/mol)

## CC(O)COS(C)(=O)=O

ion formed: atom | deprotonation enthalpy (kJ/mol)
CC([O-])COS(C)(=O)=O: O | 1489
[CH2-]S(=O)(=O)OCC(C)O: C | 1492

## CC(O)CP(=O)(O)O

CC(O)CP(=O)([O-])O: O | 1353

## CCC(O)CC(=O)O

CCC(O)CC(=O)[O-]: O | 1403
CCC(O)[CH-]C(=O)O: C | 1510